# Enthalpies of isomers, calculated (gas phase, 298.15 K)

## C6H10BrOP (±0.4 kcal/mol)

isomer,enthalpy above the lowest of these (kcal/mol)
CP(C)/C=C/[C@@H](Br)C=O,1.7
CP(C)[C@@H](C=O)/C=C\Br,0.0

## C15H15Cl (±0.7 kcal/mol)

isomer,enthalpy above the lowest of these (kcal/mol)
C=CC/C=C/C=C/C=C/c1ccc(Cl)cc1,50.1
Clc1ccc(CCCc2ccccc2)cc1,4.1
Clc1cccc(CCCc2ccccc2)c1,3.7
ClCCc1cccc(Cc2ccccc2)c1,3.4
ClCc1cccc(CCc2ccccc2)c1,3.2
CC(C)c1ccc(-c2ccc(Cl)cc2)cc1,0.0

## C9H7F3N2O3 (±0.7 kcal/mol)

isomer,enthalpy above the lowest of these (kcal/mol)
O=[N+]([O-])/C(Cc1ccc(C(F)(F)F)cc1)=N/O,51.3
O=[N+]([O-])c1ccc([C@@H]2N[C@H]2OC(F)(F)F)cc1,36.4
O=C(C[N+](=O)[O-])Nc1cccc(C(F)(F)F)c1,2.3
O=C(NC[N+](=O)[O-])c1cccc(C(F)(F)F)c1,0.0

## C7H11FO2 (±0.2 kcal/mol)

isomer,enthalpy above the lowest of these (kcal/mol)
CC(C)[C@@H](O)/C=C\C(=O)F,1.7
CC(C)[C@@H](O)/C=C/C(=O)F,0.0